## Calculated electron affinities of radicals (gas phase, 298.15 K, machine-learned potential, ±0.5 kcal/mol)

| radical | anion | electron affinity (kcal/mol) |
| --- | --- | --- |
| [CH2]C(=O)OCCc1ccco1 | [CH2-]C(=O)OCCc1ccco1 | 44.2 |